**Bonds broken and formed (computed, isolated molecules, 298.15 K, bond dissociation enthalpies in kcal/mol, ±0.7 kcal/mol)**

CC(=O)CC(O)C(=O)Cc1ccc(F)cc1 + BrBr -> CC(=O)CC(O)C(=O)CBr + Fc1ccc(Br)cc1; broken C-C in CC(=O)CC(O)C(=O)Cc1ccc(F)cc1 97.7, Br-Br in BrBr 46.0; formed C-Br in CC(=O)CC(O)C(=O)CBr 61.8, C-Br in Fc1ccc(Br)cc1 82.2; ΔH 143.7 - 144.0 = -0.3 kcal/mol